**Bond lengths and angles (calculated, gas phase, atoms numbered as in the SMILES, hydrogens last)**

CS(=O)(=O)[C@H]1C[C@H]2CCCC[C@H]2[C@H]1/C=N\O:

bond	length (Å)
C1-S2	1.769
S2=O3	1.435
S2=O4	1.438
S2-C5	1.783
C5-C6	1.539
C6-C7	1.530
C7-C8	1.526
C8-C9	1.526
C9-C10	1.524
C10-C11	1.524
C11-C12	1.529
C12-C13	1.547
C13-C14	1.500
C14=N15	1.276
N15-O16	1.410
C13-C5	1.563
C12-C7	1.533

angle	value (degrees)
C1-S2-O3	107.7
C1-S2-O4	107.8
C1-S2-C5	103.0
O3-S2-O4	119.4
O3-S2-C5	108.5
O4-S2-C5	109.2
S2-C5-C6	111.9
S2-C5-C13	115.3
C6-C5-C13	106.2
C5-C6-C7	104.3
C6-C7-C8	114.9
C6-C7-C12	103.1
C8-C7-C12	114.2
C7-C8-C9	112.8

CS(=O)(=O)[C@H]1C[C@@H]2CCCC[C@H]2[C@H]1/C=N/O:

bond	length (Å)
C1-S2	1.765
S2=O3	1.435
S2=O4	1.437
S2-C5	1.779
C5-C6	1.554
C6-C7	1.529
C7-C8	1.518
C8-C9	1.530
C9-C10	1.529
C10-C11	1.530
C11-C12	1.517
C12-C13	1.539
C13-C14	1.497
C14=N15	1.274
N15-O16	1.402
C13-C5	1.555
C12-C7	1.526

angle	value (degrees)
C1-S2-O3	108.2
C1-S2-O4	108.3
C1-S2-C5	104.1
O3-S2-O4	119.4
O3-S2-C5	107.2
O4-S2-C5	108.6
S2-C5-C6	109.6
S2-C5-C13	116.7
C6-C5-C13	107.3
C5-C6-C7	104.6
C6-C7-C8	117.6
C6-C7-C12	103.7
C8-C7-C12	110.8
C7-C8-C9	109.5

FCNCCl:

bond	length (Å)
F1-C2	1.395
C2-N3	1.410
N3-C4	1.413
C4-Cl5	1.821

angle	value (degrees)
F1-C2-N3	113.6
C2-N3-C4	119.0
N3-C4-Cl5	115.7

CCOc1nnc([N+](=O)[O-])c(O[C@H]2CCCNCC2)n1:

bond	length (Å)
C1-C2	1.506
C2-O3	1.443
O3-C4	1.322
C4:N5	1.328
N5:N6	1.340
N6:C7	1.296
C7-N8	1.466
N8=O9	1.216
N8-O10	1.223
C7:C11	1.419
C11-O12	1.313
O12-C13	1.461
C13-C14	1.524
C14-C15	1.528
C15-C16	1.533
C16-N17	1.458
N17-C18	1.455
C18-C19	1.529
C11:N20	1.307
N20:C4	1.345
C19-C13	1.515

angle	value (degrees)
C1-C2-O3	106.6
C2-O3-C4	117.0
O3-C4-N5	118.9
O3-C4-N20	113.6
N5-C4-N20	127.5
C4-N5-N6	116.7
N5-N6-C7	118.9
N6-C7-N8	116.5
N6-C7-C11	123.0
N8-C7-C11	120.6
C7-N8-O9	117.7
C7-N8-O10	115.8
O9-N8-O10	126.5
C7-C11-O12	118.2

C#CCN(C)C=O:

bond	length (Å)
C1#C2	1.204
C2-C3	1.468
C3-N4	1.445
N4-C5	1.447
N4-C6	1.358
C6=O7	1.213

angle	value (degrees)
C1-C2-C3	178.9
C2-C3-N4	112.8
C3-N4-C5	118.2
C3-N4-C6	120.8
C5-N4-C6	120.6
N4-C6-O7	125.3

CC(C)(C)[C@H]1C[C@@H]2SCC[C@H](CN)C[C@H]2N1:

bond	length (Å)
C1-C2	1.528
C2-C3	1.528
C2-C4	1.529
C2-C5	1.534
C5-C6	1.542
C6-C7	1.544
C7-S8	1.807
S8-C9	1.808
C9-C10	1.528
C10-C11	1.536
C11-C12	1.525
C12-N13	1.462
C11-C14	1.531
C14-C15	1.518
C15-N16	1.462
N16-C5	1.467
C15-C7	1.548

angle	value (degrees)
C1-C2-C3	109.1
C1-C2-C4	109.3
C1-C2-C5	108.5
C3-C2-C4	109.0
C3-C2-C5	108.9
C4-C2-C5	112.1
C2-C5-C6	116.6
C2-C5-N16	113.7
C6-C5-N16	105.5
C5-C6-C7	104.3
C6-C7-S8	109.2
C6-C7-C15	104.2
S8-C7-C15	113.2
C7-S8-C9	102.4